**Calculated proton affinities (gas phase, 298.15 K, machine-learned potential, ±0.02 eV)**

C[Si](C)(C)C1C(=O)NC(=O)C1Cl

| ion formed | atom | proton affinity (eV) |
| --- | --- | --- |
| C[Si](C)(C)C1C(=[OH+])NC(=O)C1Cl | O | 8.693 |
| C[Si](C)(C)C1C(=O)NC(=[OH+])C1Cl | O | 8.607 |

N#CCCSCC1CO1

| ion formed | atom | proton affinity (eV) |
| --- | --- | --- |
| N#CCCSCC1C[OH+]1 | O | 8.900 |
| N#CCC[SH+]CC1CO1 | S | 8.548 |
| [NH+]#CCCSCC1CO1 | N | 8.479 |

O=C(OCC1CC1)c1cccc(Br)c1

| ion formed | atom | proton affinity (eV) |
| --- | --- | --- |
| [OH+]=C(OCC1CC1)c1cccc(Br)c1 | O | 8.794 |
| O=C([OH+]CC1CC1)c1cccc(Br)c1 | O | 7.992 |